Computed conformers (isolated molecules, atoms numbered as in the SMILES, hydrogens last, machine-learned potential, ±0.004 eV)

CP(C)N1CS[C@H]2CSCC[C@H]21:

conformer	shape	ΔE (eV)
1	C1-P2-N4-C5 -159°	0.000
2	C1-P2-N4-C5 38°	0.023
3	C1-P2-N4-C5 -62°	0.055
4	C1-P2-N4-C5 62°	0.087

CP(C)N1OC[C@H]2CCS[C@H]21:

conformer	shape	ΔE (eV)
1	C1-P2-N4-O5 -35°	0.000
2	C1-P2-N4-O5 -61°	0.069
3	C1-P2-N4-O5 40°	0.149
4	C1-P2-N4-O5 -170°	0.174
5	C1-P2-N4-O5 -173°	0.177